Acidities (calculated, gas phase, 298.15 K, from a machine-learned potential, ±0.5 kcal/mol)

**C=CCN=CCC(N)=O**

ion formed: atom | deprotonation enthalpy (kcal/mol)
C=CCN=C[CH-]C(N)=O: C | 347.7
C=CCN=CCC([NH-])=O: N | 356.7

**C=CCN=CCCN**

C=CCN=CCC[NH-]: N | 392.1